**Calculated electron affinities of radicals (isolated molecules, 298.15 K, ±2 kJ/mol)**

radical: anion | electron affinity (kJ/mol)
CS(=O)(=O)C1CCC(Cl)CC1[NH]: CS(=O)(=O)C1CCC(Cl)CC1[NH-] | 184
CS(=O)(=O)[C]1CCC(Cl)CC1N: CS(=O)(=O)[C-]1CCC(Cl)CC1N | 205
[CH2]S(=O)(=O)C1CCC(Cl)CC1N: [CH2-]S(=O)(=O)C1CCC(Cl)CC1N | 250
COC1CCC([S])C([N+](=O)[O-])C1: COC1CCC([S-])C([N+](=O)[O-])C1 | 252
CS(=O)(=O)C1CC(C[O])CCC1Cl: CS(=O)(=O)C1CC(C[O-])CCC1Cl | 254
[CH2]S(=O)(=O)C1CC(CO)CCC1Cl: [CH2-]S(=O)(=O)C1CC(CO)CCC1Cl | 255